**Enthalpies of isomers of C14H17F2NOS (calculated, gas phase, 298.15 K, ±1.2 kJ/mol)**

isomer: ΔH relative to the lowest isomer listed (kJ/mol)
FC(F)N1C[C@@]2(Sc3ccccc3)CCCC[C@H]2O1: 0.0
FC(F)N1C[C@@]2(Sc3ccccc3)CCCC[C@@H]2O1: 19.4